## Geometry (calculated, isolated molecules, Å, at the energy minimum)

38
C11H14F3N5O4S
H 1.376 0.004 2.239
H 1.899 -3.384 1.356
H -0.997 -2.400 3.265
C -0.867 1.698 -1.470
H 0.325 1.156 2.699
H -2.753 2.690 -3.516
F -0.684 -3.494 -1.078
C -0.200 -1.662 3.160
N -0.671 0.744 -0.487
C -0.818 -1.319 0.794
H 2.253 5.005 -2.074
H 0.008 -1.214 4.129
F 0.446 -1.874 -1.931
H -1.590 -2.072 0.949
C 0.409 -2.762 -0.924
O -0.045 -4.017 1.613
H 1.597 0.897 -2.425
O 1.015 -2.295 2.762
C 0.900 -2.991 1.542
C -1.377 -0.427 -0.315
N 2.372 2.883 -2.398
C 1.477 1.947 -2.216
C 1.748 4.055 -2.037
H 1.288 -1.315 0.296
N 0.478 0.421 2.022
H -1.500 -0.112 2.441
O -1.894 2.785 -3.096
C 0.461 3.825 -1.636
H 0.293 -4.695 2.203
C -0.574 -0.601 2.137
H -1.633 4.779 -1.867
C 0.483 -2.043 0.412
O -2.333 -0.760 -0.972
H 0.036 0.936 0.223
N -1.990 1.841 -2.063
N 0.294 2.449 -1.743
S -0.703 4.894 -0.909
F 1.469 -3.570 -1.084

Structure: N[C@@H]1CO[C@@H](O)[C@@H](C(F)(F)F)[C@@H]1C(=O)N/C(=N/O)n1cncc1S